Calculated enthalpies of homolysis of C#CCN(C)C(=O)CCl (gas phase, 298.15 K, from a machine-learned potential, ±0.5 kcal/mol):

| bond | radicals formed | enthalpy of homolysis (kcal/mol) |
| --- | --- | --- |
| C-H | [C]#CCN(C)C(=O)CCl + hydrogen atom ([H]) | 133.4 |
| C-C | [C]#C + [CH2]N(C)C(=O)CCl | 115.5 |
| C-H | C#CCN([CH2])C(=O)CCl + hydrogen atom ([H]) | 93.9 |
| C-H | C#CCN(C)C(=O)[CH]Cl + hydrogen atom ([H]) | 93.8 |
| C-N | C#CC[N]C + O=[C]CCl | 91.1 |
| C-N | C#CC[N]C(=O)CCl + methyl radical ([CH3]) | 90.6 |
| C-H | C#C[CH]N(C)C(=O)CCl + hydrogen atom ([H]) | 82.3 |
| C-C | C#CCN(C)[C]=O + [CH2]Cl | 81.4 |
| C-Cl | C#CCN(C)C([CH2])=O + chlorine atom ([Cl]) | 78.5 |
| C-N | C#C[CH2] + C[N]C(=O)CCl | 76.7 |